Enthalpies of isomers, calculated (isolated molecules, 298.15 K)

C9H13NO2S (±0.6 kcal/mol):

isomer: enthalpy above the lowest of these (kcal/mol)
CC(=O)Oc1nc(C(C)(C)C)cs1: 0.0
CC(C)c1cccnc1S(C)(=O)=O: 17.3

C9H11NO (±0.2 kcal/mol):

C=C[C@@H](C=O)C[C@H](C#N)C=C: 0.0
C=C[C@@H](C=O)C[C@@H](C#N)C=C: 0.0

C7H10 (±0.17 kcal/mol):

C#C/C=C(\C)CC: 0.0
C#C/C=C(/C)CC: 0.1

C8H11F3O (±0.2 kcal/mol):

FC(F)(F)OC1C[C@@H]2CC[C@H]2C1: 20.5
FC(F)(F)O[C@H]1C[C@H]2CC[C@H]2C1: 0.2
FC(F)(F)O[C@@H]1C[C@H]2CC[C@H]2C1: 0.0

C10H20O (±0.2 kcal/mol):

CO[C@@H]1C[C@@H](C)C[C@@H]1C(C)C: 0.7
CO[C@@H]1C[C@H](C)C[C@@H]1C(C)C: 0.8
CO[C@@H]1C[C@@H](C)C[C@H]1C(C)C: 0.0
CO[C@@H]1C[C@H](C)C[C@H]1C(C)C: 1.0

C15H27NO (±0.3 kcal/mol):

CC(C)(C)[C@@H]1CCC[C@@H](C(=O)NC2CCC2)C1: 0.9
CC(C)(C)[C@@H]1CCC[C@H](C(=O)NC2CCC2)C1: 0.0